**Calculated conformers (isolated molecules, atoms numbered as in the SMILES, hydrogens last, ±0.1 kcal/mol)**

**O=CCC(=O)C[C@@H](O)C1CC1**

conformer: shape, ΔE (kcal/mol)
1: O1-C2-C3-C4 3°; C2-C3-C4-O5 103°; C3-C4-C6-C7 165°; C4-C6-C7-O8 62°; C6-C7-O8-H18 -60°; hydrogen bond O8-H···O5 2.07 Å, 0.00
2: O1-C2-C3-C4 120°; C2-C3-C4-O5 71°; C3-C4-C6-C7 173°; C4-C6-C7-O8 61°; C6-C7-O8-H18 -65°; hydrogen bond O8-H···O5 2.11 Å, 0.09
3: O1-C2-C3-C4 123°; C2-C3-C4-O5 69°; C3-C4-C6-C7 175°; C4-C6-C7-O8 61°; C6-C7-O8-H18 -64°; hydrogen bond O8-H···O5 2.13 Å, 0.14
4: O1-C2-C3-C4 128°; C2-C3-C4-O5 86°; C3-C4-C6-C7 51°; C4-C6-C7-O8 52°; C6-C7-O8-H18 -179°, 0.42
5: O1-C2-C3-C4 130°; C2-C3-C4-O5 17°; C3-C4-C6-C7 179°; C4-C6-C7-O8 60°; C6-C7-O8-H18 -66°; hydrogen bond O8-H···O5 2.12 Å, 0.49

**O=CCC(=O)C[C@@H](O)[C@H]1CO1**

1: O1-C2-C3-C4 4°; C2-C3-C4-O5 104°; C3-C4-C6-C7 165°; C4-C6-C7-O8 62°; C6-C7-O8-H18 -59°; hydrogen bond O8-H···O5 2.05 Å, 0.00
2: O1-C2-C3-C4 118°; C2-C3-C4-O5 72°; C3-C4-C6-C7 73°; C4-C6-C7-O8 -71°; C6-C7-O8-H18 78°; hydrogen bond O8-H···O1 2.15 Å, 0.29
3: O1-C2-C3-C4 2°; C2-C3-C4-O5 103°; C3-C4-C6-C7 159°; C4-C6-C7-O8 170°; C6-C7-O8-H18 174°, 0.31
4: O1-C2-C3-C4 130°; C2-C3-C4-O5 11°; C3-C4-C6-C7 -175°; C4-C6-C7-O8 166°; C6-C7-O8-H18 80°; hydrogen bond O8-H···O11 2.18 Å, 0.65
5: O1-C2-C3-C4 131°; C2-C3-C4-O5 57°; C3-C4-C6-C7 177°; C4-C6-C7-O8 168°; C6-C7-O8-H18 175°, 0.86

**O=CCC(=O)C[C@@H](O)CO**

1: O1-C2-C3-C4 5°; C2-C3-C4-O5 103°; C3-C4-C6-C7 167°; C4-C6-C7-O8 59°; C6-C7-O8-H17 -58°; hydrogen bond O8-H···O5 2.02 Å, 0.00
2: O1-C2-C3-C4 129°; C2-C3-C4-O5 16°; C3-C4-C6-C7 176°; C4-C6-C7-O8 58°; C6-C7-O8-H17 -61°; hydrogen bond O8-H···O5 2.06 Å, 0.76
3: O1-C2-C3-C4 3°; C2-C3-C4-O5 115°; C3-C4-C6-C7 -121°; C4-C6-C7-O8 -53°; C6-C7-O8-H17 19°; hydrogen bond O8-H···O5 1.93 Å, 0.87
4: O1-C2-C3-C4 -129°; C2-C3-C4-O5 -65°; C3-C4-C6-C7 180°; C4-C6-C7-O8 61°; C6-C7-O8-H17 -68°; hydrogen bond O8-H···O5 2.15 Å, 0.92
5: O1-C2-C3-C4 127°; C2-C3-C4-O5 13°; C3-C4-C6-C7 179°; C4-C6-C7-O8 61°; C6-C7-O8-H17 -69°; hydrogen bond O8-H···O5 2.15 Å, 1.25

**O=CCC(=O)C[C@@H](O)c1ccc([N+](=O)[O-])cc1**

1: O1-C2-C3-C4 4°; C2-C3-C4-O5 105°; C3-C4-C6-C7 168°; C4-C6-C7-O8 64°; C6-C7-O8-H24 -63°; hydrogen bond O8-H···O5 2.08 Å, 0.00
2: O1-C2-C3-C4 90°; C2-C3-C4-O5 91°; C3-C4-C6-C7 166°; C4-C6-C7-O8 62°; C6-C7-O8-H24 -62°; hydrogen bond O8-H···O5 2.07 Å, 0.64
3: O1-C2-C3-C4 124°; C2-C3-C4-O5 64°; C3-C4-C6-C7 175°; C4-C6-C7-O8 61°; C6-C7-O8-H24 -65°; hydrogen bond O8-H···O5 2.10 Å, 0.86
4: O1-C2-C3-C4 -125°; C2-C3-C4-O5 -7°; C3-C4-C6-C7 175°; C4-C6-C7-O8 62°; C6-C7-O8-H24 -64°; hydrogen bond O8-H···O5 2.09 Å, 1.34